**Reaction enthalpies from bond strengths (calculated, isolated molecules, 298.15 K, bond dissociation enthalpies in kcal/mol, machine-learned potential, ±0.5 kcal/mol)**

CCN=CCCl + CCl → CC + ClCC=NCCl; broken C-C in CCN=CCCl 78.4, C-Cl in CCl 83.6; formed C-C in CC 90.0, C-Cl in ClCC=NCCl 70.6; ΔH 162.0 - 160.6 = 1.4 kcal/mol

CN(C)C1=CCCC1c1ccccc1 + Cl → ClC1=CCCC1c1ccccc1 + CNC; broken C-N in CN(C)C1=CCCC1c1ccccc1 99.8, Cl-H in Cl 103.0; formed C-Cl in ClC1=CCCC1c1ccccc1 99.8, N-H in CNC 93.8; ΔH 202.8 - 193.6 = 9.2 kcal/mol